Conformers (calculated, gas phase, atoms numbered as in the SMILES, hydrogens last, machine-learned potential, ±0.4 kJ/mol)

C[S@](=O)CC(=O)SCBr

| conformer | shape | relative energy (kJ/mol) |
| --- | --- | --- |
| 1 | C1-S2-C4-C5 42°; S2-C4-C5-O6 -100°; C4-C5-S7-C8 -176°; C5-S7-C8-Br9 84° | 0.0 |
| 2 | C1-S2-C4-C5 63°; S2-C4-C5-O6 -82°; C4-C5-S7-C8 -180°; C5-S7-C8-Br9 -86° | 0.5 |
| 3 | C1-S2-C4-C5 -78°; S2-C4-C5-O6 73°; C4-C5-S7-C8 178°; C5-S7-C8-Br9 88° | 1.2 |
| 4 | C1-S2-C4-C5 179°; S2-C4-C5-O6 67°; C4-C5-S7-C8 -179°; C5-S7-C8-Br9 86° | 5.1 |
| 5 | C1-S2-C4-C5 -77°; S2-C4-C5-O6 76°; C4-C5-S7-C8 176°; C5-S7-C8-Br9 -179° | 7.0 |

CSBC[SiH3]

| conformer | shape | relative energy (kJ/mol) |
| --- | --- | --- |
| 1 | C1-S2-B3-C4 -3°; S2-B3-C4-Si5 -91° | 0.0 |
| 2 | C1-S2-B3-C4 175°; S2-B3-C4-Si5 -99° | 2.4 |
| 3 | C1-S2-B3-C4 -177°; S2-B3-C4-Si5 96° | 2.9 |